Calculated tautomers (gas phase, 298.15 K, machine-learned potential, ±1.5 kJ/mol)

tautomer A        tautomer B        ΔH (A to B) (kJ/mol)  ΔG (A to B) (kJ/mol)
CC#CC1CC1=C(C)O   CC#CC1CC1C(C)=O   -96.9                 -96.5
C=C(O)C1CC1C#CC   CC#CC1CC1C(C)=O   -59.7                 -64.1
N=C(O)C=[O+][O-]  NC(=O)C=[O+][O-]  -35.5                 -37.3
CC(O)=CCCCN       CC(=O)CCCCN       -45.7                 -44.0
C=C(O)CCCCN       CC(=O)CCCCN       -51.8                 -49.1
COC1=C(O)OC(F)C1  COC1CC(F)OC1=O    -107.3                -105.2
CC(O)=C1CC(Cl)C1  CC(=O)C1CC(Cl)C1  -47.8                 -48.9
C=C(O)C1CC(Cl)C1  CC(=O)C1CC(Cl)C1  -45.8                 -49.1
CC(N)=COCC=N      C=C(N)COC=CN      3.4                   6.1
C=C(N)COCC=N      C=C(N)COC=CN      -3.1                  -3.0
CC(N)=COC=CN      C=C(N)COC=CN      -8.0                  -5.8
CC(=N)COCC=N      C=C(N)COC=CN      6.6                   8.4
COCCC=C(O)OC      COCCCC(=O)OC      -97.6                 -101.2
O=NOC=C(O)CBr     O=NOCC(=O)CBr     -28.9                 -27.9
O=NOCC(O)=CBr     O=NOCC(=O)CBr     -28.3                 -29.1